**Calculated bond lengths and angles (isolated molecules, atoms numbered as in the SMILES, hydrogens last)**

CC(C)[C@]1(NCc2c[nH]cn2)CCCCN1:

{"bond": "C1-C2", "length_angstrom": 1.524}
{"bond": "C2-C3", "length_angstrom": 1.527}
{"bond": "C2-C4", "length_angstrom": 1.544}
{"bond": "C4-N5", "length_angstrom": 1.471}
{"bond": "N5-C6", "length_angstrom": 1.456}
{"bond": "C6-C7", "length_angstrom": 1.489}
{"bond": "C7:C8", "length_angstrom": 1.366}
{"bond": "C8:N9", "length_angstrom": 1.376}
{"bond": "N9:C10", "length_angstrom": 1.357}
{"bond": "C10:N11", "length_angstrom": 1.311}
{"bond": "C4-C12", "length_angstrom": 1.532}
{"bond": "C12-C13", "length_angstrom": 1.528}
{"bond": "C13-C14", "length_angstrom": 1.524}
{"bond": "C14-C15", "length_angstrom": 1.520}
{"bond": "C15-N16", "length_angstrom": 1.460}
{"bond": "N16-C4", "length_angstrom": 1.468}
{"bond": "N11:C7", "length_angstrom": 1.380}

{"angle": "C1-C2-C3", "value_degrees": 109.9}
{"angle": "C1-C2-C4", "value_degrees": 112.9}
{"angle": "C3-C2-C4", "value_degrees": 113.2}
{"angle": "C2-C4-N5", "value_degrees": 108.5}
{"angle": "C2-C4-C12", "value_degrees": 112.6}
{"angle": "C2-C4-N16", "value_degrees": 107.1}
{"angle": "N5-C4-C12", "value_degrees": 106.7}
{"angle": "N5-C4-N16", "value_degrees": 115.1}
{"angle": "C12-C4-N16", "value_degrees": 107.0}
{"angle": "C4-N5-C6", "value_degrees": 116.3}
{"angle": "N5-C6-C7", "value_degrees": 109.2}
{"angle": "C6-C7-C8", "value_degrees": 129.7}
{"angle": "C6-C7-N11", "value_degrees": 120.2}
{"angle": "C8-C7-N11", "value_degrees": 110.1}

C[C@H](S)C[C@](C)(/C=N/O)COc1nnsn1:

{"bond": "C1-C2", "length_angstrom": 1.521}
{"bond": "C2-S3", "length_angstrom": 1.827}
{"bond": "C2-C4", "length_angstrom": 1.529}
{"bond": "C4-C5", "length_angstrom": 1.547}
{"bond": "C5-C6", "length_angstrom": 1.527}
{"bond": "C5-C7", "length_angstrom": 1.508}
{"bond": "C7=N8", "length_angstrom": 1.272}
{"bond": "N8-O9", "length_angstrom": 1.402}
{"bond": "C5-C10", "length_angstrom": 1.523}
{"bond": "C10-O11", "length_angstrom": 1.439}
{"bond": "O11-C12", "length_angstrom": 1.322}
{"bond": "C12:N13", "length_angstrom": 1.375}
{"bond": "N13:N14", "length_angstrom": 1.289}
{"bond": "N14:S15", "length_angstrom": 1.658}
{"bond": "S15:N16", "length_angstrom": 1.623}
{"bond": "N16:C12", "length_angstrom": 1.314}

{"angle": "C1-C2-S3", "value_degrees": 110.5}
{"angle": "C1-C2-C4", "value_degrees": 109.6}
{"angle": "S3-C2-C4", "value_degrees": 110.7}
{"angle": "C2-C4-C5", "value_degrees": 119.2}
{"angle": "C4-C5-C6", "value_degrees": 113.1}
{"angle": "C4-C5-C7", "value_degrees": 106.1}
{"angle": "C4-C5-C10", "value_degrees": 111.2}
{"angle": "C6-C5-C7", "value_degrees": 110.8}
{"angle": "C6-C5-C10", "value_degrees": 107.3}
{"angle": "C7-C5-C10", "value_degrees": 108.2}
{"angle": "C5-C7-N8", "value_degrees": 120.9}
{"angle": "C7-N8-O9", "value_degrees": 110.5}
{"angle": "C5-C10-O11", "value_degrees": 108.1}
{"angle": "C10-O11-C12", "value_degrees": 115.5}

C[C@H](S)C[C@](C)(/C=N\O)COc1nnsn1:

{"bond": "C1-C2", "length_angstrom": 1.522}
{"bond": "C2-S3", "length_angstrom": 1.821}
{"bond": "C2-C4", "length_angstrom": 1.525}
{"bond": "C4-C5", "length_angstrom": 1.543}
{"bond": "C5-C6", "length_angstrom": 1.529}
{"bond": "C5-C7", "length_angstrom": 1.517}
{"bond": "C7=N8", "length_angstrom": 1.275}
{"bond": "N8-O9", "length_angstrom": 1.411}
{"bond": "C5-C10", "length_angstrom": 1.527}
{"bond": "C10-O11", "length_angstrom": 1.440}
{"bond": "O11-C12", "length_angstrom": 1.322}
{"bond": "C12:N13", "length_angstrom": 1.371}
{"bond": "N13:N14", "length_angstrom": 1.298}
{"bond": "N14:S15", "length_angstrom": 1.648}
{"bond": "S15:N16", "length_angstrom": 1.613}
{"bond": "N16:C12", "length_angstrom": 1.319}

{"angle": "C1-C2-S3", "value_degrees": 111.3}
{"angle": "C1-C2-C4", "value_degrees": 110.2}
{"angle": "S3-C2-C4", "value_degrees": 113.8}
{"angle": "C2-C4-C5", "value_degrees": 117.7}
{"angle": "C4-C5-C6", "value_degrees": 111.4}
{"angle": "C4-C5-C7", "value_degrees": 112.6}
{"angle": "C4-C5-C10", "value_degrees": 105.8}
{"angle": "C6-C5-C7", "value_degrees": 108.3}
{"angle": "C6-C5-C10", "value_degrees": 108.7}
{"angle": "C7-C5-C10", "value_degrees": 110.0}
{"angle": "C5-C7-N8", "value_degrees": 130.1}
{"angle": "C7-N8-O9", "value_degrees": 112.7}
{"angle": "C5-C10-O11", "value_degrees": 107.6}
{"angle": "C10-O11-C12", "value_degrees": 116.2}